**Bond dissociation enthalpies (computed, gas phase, 298.15 K, some bonds left out, machine-learned potential, ±0.02 eV)**

**CSc1cccc(CC#N)c1**

bond	radicals formed	bond dissociation enthalpy (eV)
C-H	CSc1cc[c]c(CC#N)c1 + hydrogen atom ([H])	4.923
C-H	CSc1[c]ccc(CC#N)c1 + hydrogen atom ([H])	4.902
C-H	CSc1[c]c(CC#N)ccc1 + hydrogen atom ([H])	4.900
C-H	CSc1c[c]cc(CC#N)c1 + hydrogen atom ([H])	4.892
C-C	[CH2]c1cccc(SC)c1 + [C]#N	4.683
C-C	CSc1c[c]ccc1 + [CH2]C#N	4.144
C-H	[CH2]Sc1cccc(CC#N)c1 + hydrogen atom ([H])	4.097
C-S	C[S] + N#CCc1c[c]ccc1	3.773
C-H	CSc1cccc([CH]C#N)c1 + hydrogen atom ([H])	3.559
C-S	methyl radical ([CH3]) + N#CCc1cccc([S])c1	2.966

**O=C(CC1CC1)CC(O)C1CCC1**

bond	radicals formed	bond dissociation enthalpy (eV)
C-H	O=C(CC1[CH]C1)CC(O)C1CCC1 + hydrogen atom ([H])	4.716
O-H	[O]C(CC(=O)CC1CC1)C1CCC1 + hydrogen atom ([H])	4.690
C-H	O=C(C[C]1CC1)CC(O)C1CCC1 + hydrogen atom ([H])	4.624
C-H	O=C(CC1CC1)CC(O)C1[CH]CC1 + hydrogen atom ([H])	4.350
C-H	O=C(CC1CC1)CC(O)C1C[CH]C1 + hydrogen atom ([H])	4.330
C-H	O=C(CC1CC1)CC(O)[C]1CCC1 + hydrogen atom ([H])	4.328
C-O	O=C(C[CH]C1CCC1)CC1CC1 + hydroxyl radical ([OH])	4.249
C-H	O=C([CH]C(O)C1CCC1)CC1CC1 + hydrogen atom ([H])	4.086
C-H	O=C(C[C](O)C1CCC1)CC1CC1 + hydrogen atom ([H])	4.022
C-C	[CH2]C(=O)CC(O)C1CCC1 + [CH]1CC1	4.015
C-H	O=C([CH]C1CC1)CC(O)C1CCC1 + hydrogen atom ([H])	3.797
C-C	O=C(C[CH]O)CC1CC1 + [CH]1CCC1	3.797
C-C	O=[C]CC1CC1 + [CH2]C(O)C1CCC1	3.766
C-C	[CH2]C(=O)CC1CC1 + O[CH]C1CCC1	3.598
C-C	O=[C]CC(O)C1CCC1 + [CH2]C1CC1	3.549

**COC(=O)c1cocc1OC(C)=O**

bond	radicals formed	bond dissociation enthalpy (eV)
C-H	COC(=O)c1co[c]c1OC(C)=O + hydrogen atom ([H])	5.285
C-H	COC(=O)c1[c]occ1OC(C)=O + hydrogen atom ([H])	5.225
C-C	CO[C]=O + CC(=O)Oc1[c]coc1	4.981
C-O	COC(=O)c1[c]coc1 + CC([O])=O	4.535
C-O	methoxy radical (C[O]) + CC(=O)Oc1cocc1[C]=O	4.334
C-H	[CH2]OC(=O)c1cocc1OC(C)=O + hydrogen atom ([H])	4.327
C-H	[CH2]C(=O)Oc1cocc1C(=O)OC + hydrogen atom ([H])	4.293
C-C	COC(=O)c1cocc1O[C]=O + methyl radical ([CH3])	4.155
C-O	methyl radical ([CH3]) + CC(=O)Oc1cocc1C([O])=O	3.840
C-O	COC(=O)c1cocc1[O] + acetyl radical (C[C]=O)	3.232

**CC(=O)c1ccnc(C(C)C)n1**

bond	radicals formed	bond dissociation enthalpy (eV)
C-H	CC(=O)c1[c]cnc(C(C)C)n1 + hydrogen atom ([H])	5.047
C-H	CC(=O)c1c[c]nc(C(C)C)n1 + hydrogen atom ([H])	4.621
C-H	[CH2]C(C)c1nccc(C(C)=O)n1 + hydrogen atom ([H])	4.443
C-C	CC(=O)c1ccn[c]n1 + isopropyl radical (C[CH]C)	4.381
C-H	[CH2]C(=O)c1ccnc(C(C)C)n1 + hydrogen atom ([H])	4.138
C-C	acetyl radical (C[C]=O) + CC(C)c1n[c]ccn1	3.982
C-C	methyl radical ([CH3]) + CC(C)c1nccc([C]=O)n1	3.878
C-H	C[C](C)c1nccc(C(C)=O)n1 + hydrogen atom ([H])	3.714
C-C	C[CH]c1nccc(C(C)=O)n1 + methyl radical ([CH3])	3.374

**COC(=O)N(O)C1CSC(OC)(C(F)F)C1OC(F)(F)F**

bond	radicals formed	bond dissociation enthalpy (eV)
C-F	COC(=O)N(O)C1CSC(OC)(C(F)F)C1O[C](F)F + fluorine atom ([F])	5.530
C-F	COC(=O)N(O)C1CSC([CH]F)(OC)C1OC(F)(F)F + fluorine atom ([F])	5.094
C-H	COC(=O)N(O)C1CSC(OC)([C](F)F)C1OC(F)(F)F + hydrogen atom ([H])	4.419
C-H	COC(=O)N(O)C1CSC(OC)(C(F)F)[C]1OC(F)(F)F + hydrogen atom ([H])	4.400
C-O	COC(=O)N(O)C1CSC(OC)(C(F)F)C1[O] + F[C](F)F	4.399
C-H	[CH2]OC(=O)N(O)C1CSC(OC)(C(F)F)C1OC(F)(F)F + hydrogen atom ([H])	4.349
C-O	methoxy radical (C[O]) + COC1(C(F)F)SCC(N(O)[C]=O)C1OC(F)(F)F	4.322
C-H	[CH2]OC1(C(F)F)SCC(N(O)C(=O)OC)C1OC(F)(F)F + hydrogen atom ([H])	4.292
C-O	COC(=O)N(O)C1[CH]C(OC)(C(F)F)SC1 + [O]C(F)(F)F	4.203
C-H	COC(=O)N(O)[C]1CSC(OC)(C(F)F)C1OC(F)(F)F + hydrogen atom ([H])	4.165
C-H	COC(=O)N(O)C1[CH]SC(OC)(C(F)F)C1OC(F)(F)F + hydrogen atom ([H])	4.006
C-C	CO[C]1SCC(N(O)C(=O)OC)C1OC(F)(F)F + F[CH]F	3.589
O-H	COC(=O)N([O])C1CSC(OC)(C(F)F)C1OC(F)(F)F + hydrogen atom ([H])	3.444
C-O	COC(=O)N(O)C1CSC([O])(C(F)F)C1OC(F)(F)F + methyl radical ([CH3])	3.421
C-N	CO[C]=O + COC1(C(F)F)SCC([N]O)C1OC(F)(F)F	3.407
C-O	COC(=O)N(O)C1CS[C](C(F)F)C1OC(F)(F)F + methoxy radical (C[O])	3.283
C-N	COC(=O)[N]O + COC1(C(F)F)SC[CH]C1OC(F)(F)F	2.991
N-O	COC(=O)[N]C1CSC(OC)(C(F)F)C1OC(F)(F)F + hydroxyl radical ([OH])	2.887

**CC(=O)NC1CCCC1N**

bond	radicals formed	bond dissociation enthalpy (eV)
N-H	CC(=O)[N]C1CCCC1N + hydrogen atom ([H])	4.592
N-H	CC(=O)NC1CCCC1[NH] + hydrogen atom ([H])	4.362
C-H	[CH2]C(=O)NC1CCCC1N + hydrogen atom ([H])	4.260
C-H	CC(=O)NC1[CH]CCC1N + hydrogen atom ([H])	4.229
C-H	CC(=O)NC1CC[CH]C1N + hydrogen atom ([H])	4.214
C-N	acetyl radical (C[C]=O) + [NH]C1CCCC1N	4.198
C-H	CC(=O)NC1C[CH]CC1N + hydrogen atom ([H])	4.173
C-N	CC([NH])=O + NC1[CH]CCC1	4.153
C-H	CC(=O)N[C]1CCCC1N + hydrogen atom ([H])	3.948
C-H	CC(=O)NC1CCC[C]1N + hydrogen atom ([H])	3.864
C-C	methyl radical ([CH3]) + NC1CCCC1N[C]=O	3.803
C-N	CC(=O)NC1[CH]CCC1 + amino radical ([NH2])	3.715

**COC(=O)CC#CCC(C)=O**

bond	radicals formed	bond dissociation enthalpy (eV)
C-C	[CH2]C(=O)OC + [C]#CCC(C)=O	5.213
C-C	[C]#CCC(=O)OC + [CH2]C(C)=O	5.200
C-O	methoxy radical (C[O]) + CC(=O)CC#CC[C]=O	4.361
C-H	[CH2]OC(=O)CC#CCC(C)=O + hydrogen atom ([H])	4.328
C-H	[CH2]C(=O)CC#CCC(=O)OC + hydrogen atom ([H])	4.139
C-O	methyl radical ([CH3]) + CC(=O)CC#CCC([O])=O	3.833
C-C	COC(=O)CC#CC[C]=O + methyl radical ([CH3])	3.766
C-H	COC(=O)[CH]C#CCC(C)=O + hydrogen atom ([H])	3.687
C-H	COC(=O)CC#C[CH]C(C)=O + hydrogen atom ([H])	3.630
C-C	CO[C]=O + [CH2]C#CCC(C)=O	3.520
C-C	[CH2]C#CCC(=O)OC + acetyl radical (C[C]=O)	3.155

**CN(C)c1cccc(CCO)c1**

bond	radicals formed	bond dissociation enthalpy (eV)
C-H	CN(C)c1cc[c]c(CCO)c1 + hydrogen atom ([H])	4.932
C-H	CN(C)c1c[c]cc(CCO)c1 + hydrogen atom ([H])	4.862
C-H	CN(C)c1[c]ccc(CCO)c1 + hydrogen atom ([H])	4.837
C-H	CN(C)c1[c]c(CCO)ccc1 + hydrogen atom ([H])	4.820
O-H	CN(C)c1cccc(CC[O])c1 + hydrogen atom ([H])	4.597
C-C	CN(C)c1c[c]ccc1 + [CH2]CO	4.515
C-O	[CH2]Cc1cccc(N(C)C)c1 + hydroxyl radical ([OH])	4.169
C-H	CN(C)c1cccc(C[CH]O)c1 + hydrogen atom ([H])	4.131
C-N	C[N]C + OCCc1c[c]ccc1	4.109
C-H	CN(C)c1cccc([CH]CO)c1 + hydrogen atom ([H])	3.914
C-H	[CH2]N(C)c1cccc(CCO)c1 + hydrogen atom ([H])	3.910
C-C	[CH2]c1cccc(N(C)C)c1 + [CH2]O	3.310
C-N	methyl radical ([CH3]) + C[N]c1cccc(CCO)c1	3.040